## Tautomeric equilibria (calculated, gas phase, 298.15 K, ±1.9 kJ/mol)

| tautomer A | tautomer B | ΔH (A to B) (kJ/mol) | ΔG (A to B) (kJ/mol) |
| --- | --- | --- | --- |
| C=CCCOC(=O)Cc1ccccc1 | C=CCCOC(O)=Cc1ccccc1 | 96.7 | 93.8 |
| C=CCOC(=O)CC(C)(C)C | C=CCOC(O)=CC(C)(C)C | 114.7 | 114.4 |
| C=CCOC(=O)CC(C)=O | C=CCOC(=O)CC(=C)O | 38.9 | 43.3 |
| C=CCOC(=O)CC(C)=O | C=CCOC(O)=CC(=C)O | 124.6 | 129.9 |
| C=CCOC(=O)CC(C)=O | C=CCOC(=O)C=C(C)O | -12.6 | -7.6 |
| C=CCOC(=O)CC=C | C=CC=C(O)OCC=C | 83.2 | 84.1 |